# Computed bonds broken and formed (isolated molecules, 298.15 K, bond dissociation enthalpies in kcal/mol, ±0.5 kcal/mol)

C=CCC=CC=O + O -> C=CC(O)C=CC=O + [H][H]: ΔH 19.7 kcal/mol
  broken: C-H in C=CCC=CC=O 73.6, O-H in O 118.6
  formed: C-O in C=CC(O)C=CC=O 68.4, H-H in [H][H] 104.1